**Proton affinities of CSCNC(=O)OCCc1ccccc1, calculated (isolated molecules, 298.15 K, from a machine-learned potential, ±3 kJ/mol)**

ion formed: atom; proton affinity (kJ/mol)
- CSCNC(=[OH+])OCCc1ccccc1: O; 894.5
- C[SH+]CNC(=O)OCCc1ccccc1: S; 870.7
- CSCNC(=O)[OH+]CCc1ccccc1: O; 813.3